# Tautomeric equilibria, computed (gas phase, 298.15 K, ±0.014 to 0.03 eV)

tautomer A                              tautomer B                              ΔH (A to B) (eV)  ΔG (A to B) (eV)
C=CC(OC=CC(C)=O)c1ccc([N+](=O)[O-])cc1  C=CC(OC=CC(=C)O)c1ccc([N+](=O)[O-])cc1  0.503             0.523
C=CC(OC=CN)C(=O)O                       C=CC(OCC=N)C(=O)O                       -0.031            -0.011
C=CC(OC=CN)C(=O)O                       C=CC(OCC=N)=C(O)O                       0.574             0.604
C=CC(OC=CN)C(=O)O                       C=CC(OC=CN)=C(O)O                       0.756             0.720
C=CC(OC=CO)C(C)=O                       C=CC(OC=CO)=C(C)O                       0.113             0.135
C=CC(OC=CO)C(C)=O                       C=C(O)C(=CC)OCC=O                       0.016             0.039
C=CC(OC=CO)C(C)=O                       CC=C(OCC=O)C(C)=O                       -0.500            -0.506
C=CC(OC=CO)C(C)=O                       CC=C(OC=CO)C(C)=O                       -0.250            -0.258
C=CC(OC=CS)S(C)=O                       C=CC(OCC=S)S(C)=O                       0.256             0.242
C=CC(OC=CS)c1ccc(F)cc1                  C=CC(OCC=S)c1ccc(F)cc1                  0.219             0.245
C=CCOC=CS                               C=CCOCC=S                               0.264             0.251
C=COC(C=C)C(=O)O                        C=COC(C=C)=C(O)O                        0.737             0.720
C=COC(C=C)C(C)=O                        C=COC(=CC)C(C)=O                        -0.215            -0.238
C=COC(C=C)C(C)=O                        C=COC(=CC)C(=C)O                        0.272             0.262
C=COC(C=C)C(C)=O                        C=COC(C=C)=C(C)O                        0.190             0.191
C=COC(C=C)C(C)=O                        C=COC(C=C)C(=C)O                        0.527             0.541
C=COC(C=C)CC(=O)O                       C=COC(C=C)C=C(O)O                       1.008             0.981
C=COC(C=C)CC(C)=O                       C=COC(C=C)CC(=C)O                       0.466             0.519
C=COC(C=C)CC(C)=O                       C=COC(C=C)C=C(C)O                       0.403             0.438
C=COC(C=C)NC(C)=O                       C=COC(C=C)N=C(C)O                       0.515             0.553
C=COC(C=C)NC(C)=O                       C=COC(C=C)NC(=C)O                       1.091             1.111
C=COC(C=C)OC(C)=O                       C=COC(C=C)OC(=C)O                       1.153             1.188